Computed interaction energies (isolated molecules, molecules kept rigid in the shapes that they have in contact, zero with the same shapes far apart, ±0.4 kJ/mol)

OCC/C=C/Br and O=c1cc[nH]c(=O)[nH]1, H···O

{"distance_angstrom": 1.46, "energy_kj_per_mol": -16}
{"distance_angstrom": 1.66, "energy_kj_per_mol": -40}
{"distance_angstrom": 1.86, "energy_kj_per_mol": -46}
{"distance_angstrom": 2.06, "energy_kj_per_mol": -43}
{"distance_angstrom": 2.26, "energy_kj_per_mol": -37}
{"distance_angstrom": 2.56, "energy_kj_per_mol": -27}
{"distance_angstrom": 2.86, "energy_kj_per_mol": -19}
{"distance_angstrom": 3.36, "energy_kj_per_mol": -10}
{"distance_angstrom": 3.86, "energy_kj_per_mol": -6}
{"distance_angstrom": 4.86, "energy_kj_per_mol": -2}
{"distance_angstrom": 5.86, "energy_kj_per_mol": -1}
{"distance_angstrom": 7.86, "energy_kj_per_mol": 0}

C=C/C=C/CBr and CS, Br···S

{"distance_angstrom": 3.51, "energy_kj_per_mol": -14}
{"distance_angstrom": 3.71, "energy_kj_per_mol": -18}
{"distance_angstrom": 3.91, "energy_kj_per_mol": -19}
{"distance_angstrom": 4.11, "energy_kj_per_mol": -18}
{"distance_angstrom": 4.31, "energy_kj_per_mol": -17}
{"distance_angstrom": 4.61, "energy_kj_per_mol": -14}
{"distance_angstrom": 4.91, "energy_kj_per_mol": -12}
{"distance_angstrom": 5.41, "energy_kj_per_mol": -8}
{"distance_angstrom": 5.91, "energy_kj_per_mol": -6}
{"distance_angstrom": 6.91, "energy_kj_per_mol": -3}
{"distance_angstrom": 7.91, "energy_kj_per_mol": -1}
{"distance_angstrom": 9.91, "energy_kj_per_mol": 0}

O=C(F)CCCl and CF, C···F

{"distance_angstrom": 2.69, "energy_kj_per_mol": -6}
{"distance_angstrom": 2.89, "energy_kj_per_mol": -11}
{"distance_angstrom": 3.09, "energy_kj_per_mol": -12}
{"distance_angstrom": 3.29, "energy_kj_per_mol": -12}
{"distance_angstrom": 3.49, "energy_kj_per_mol": -11}
{"distance_angstrom": 3.79, "energy_kj_per_mol": -9}
{"distance_angstrom": 4.09, "energy_kj_per_mol": -7}
{"distance_angstrom": 4.59, "energy_kj_per_mol": -5}
{"distance_angstrom": 5.09, "energy_kj_per_mol": -4}
{"distance_angstrom": 6.09, "energy_kj_per_mol": -2}
{"distance_angstrom": 7.09, "energy_kj_per_mol": -1}
{"distance_angstrom": 9.09, "energy_kj_per_mol": -1}

N/C=C/P and Fc1ccccc1, C···C

{"distance_angstrom": 3.18, "energy_kj_per_mol": -9}
{"distance_angstrom": 3.38, "energy_kj_per_mol": -16}
{"distance_angstrom": 3.58, "energy_kj_per_mol": -17}
{"distance_angstrom": 3.78, "energy_kj_per_mol": -16}
{"distance_angstrom": 3.98, "energy_kj_per_mol": -14}
{"distance_angstrom": 4.28, "energy_kj_per_mol": -11}
{"distance_angstrom": 4.58, "energy_kj_per_mol": -9}
{"distance_angstrom": 5.08, "energy_kj_per_mol": -5}
{"distance_angstrom": 5.58, "energy_kj_per_mol": -3}
{"distance_angstrom": 6.58, "energy_kj_per_mol": -1}
{"distance_angstrom": 7.58, "energy_kj_per_mol": -1}
{"distance_angstrom": 9.58, "energy_kj_per_mol": 0}